# Isomers of C5H7N3O3S (calculated, gas phase, 298.15 K, from a machine-learned potential, ±0.02 eV)

isomer,relative enthalpy (eV)
COC(=O)Sc1conc1NN,2.796
CS(=O)(=O)/C(=N/O)c1cnc[nH]1,2.444
NS(=O)(=O)c1nnccc1CO,1.945
COc1cc(S(N)(=O)=O)ncn1,0.938
CS(=O)(=O)c1cc(C(N)=O)[nH]n1,0.742
CS(=O)(=O)c1cc(C(N)=O)n[nH]1,0.714
CS(=O)(=O)c1nc(C(N)=O)c[nH]1,0.143
CS(=O)(=O)c1c[nH]c(C(N)=O)n1,0.000